Reaction energies (calculated, isolated molecules, 298.15 K, machine-learned potential, ±0.03 eV):

reaction                                                                                                 reaction enthalpy (eV)
Cc1ccc([SiH2]OCC=O)cc1 + ClCl (chlorine) → Cc1ccc([SiH2]OC(Cl)C=O)cc1 + Cl (hydrogen chloride)           -1.323
Cc1ccc([SiH2]OCC=O)cc1 + C (methane) → C=O (formaldehyde) + CCO[SiH2]c1ccc(C)cc1                         0.391
Cc1ccc([SiH2]OCC=O)cc1 + ClCl (chlorine) → Cc1ccc([SiH2]OCC=O)c(Cl)c1 + Cl (hydrogen chloride)           -1.314
Cc1ccc([SiH2]OCC=O)cc1 + CN (methylamine) → CN=CCO[SiH2]c1ccc(C)cc1 + O (water)                          -0.176
Cc1ccc([SiH2]OCC=O)cc1 + O[N+](=O)[O-] (nitric acid) → Cc1ccc([SiH2]OCC=O)cc1[N+](=O)[O-] + O (water)    -1.244
Cc1ccc([SiH2]OCC=O)cc1 + ClCl (chlorine) → O=CCO[SiH2]c1ccc(CCl)cc1 + Cl (hydrogen chloride)             -1.131
Cc1ccc([SiH2]OCC=O)cc1 + O[N+](=O)[O-] (nitric acid) → Cc1ccc([SiH2]OCC=O)c([N+](=O)[O-])c1 + O (water)  -1.476
Cc1ccc([SiH2]OCC=O)cc1 + NO (hydroxylamine) → Cc1ccc([SiH2]OCC=NO)cc1 + O (water)                        -0.531